**Computed bond dissociation enthalpy by substituent (isolated molecules, 298.15 K, ±0.6 kcal/mol)**

substituent: molecule, product, bond dissociation enthalpy (kcal/mol)
4-(trifluoromethyl)phenyl: CN(C)C(N)(C#N)Cc1ccc(C(F)(F)F)cc1, CN(C)[C](N)C#N + [CH2]c1ccc(C(F)(F)F)cc1, 59.4
methylthio: CSCC(N)(C#N)N(C)C, [CH2]SC + CN(C)[C](N)C#N, 63.5
H: CN(C)C(C)(N)C#N, CN(C)[C](N)C#N + [CH3], 71.7
isopropenyl: C=C(C)CC(N)(C#N)N(C)C, [CH2]C(=C)C + CN(C)[C](N)C#N, 57.7
acetamido: CC(=O)NCC(N)(C#N)N(C)C, [CH2]NC(C)=O + CN(C)[C](N)C#N, 66.2
cyano: CN(C)C(N)(C#N)CC#N, CN(C)[C](N)C#N + [CH2]C#N, 62.6
amino: CN(C)C(N)(C#N)CN, CN(C)[C](N)C#N + [CH2]N, 65.7

bromo: NC(=O)c1cccc(C(=O)OCBr)c1, NC(=O)c1[c]ccc(C(=O)OCBr)c1 + [H], 111.7
acetyl: CC(=O)COC(=O)c1cccc(C(N)=O)c1, CC(=O)COC(=O)c1cc[c]c(C(N)=O)c1 + [H], 112.2
vinyl: C=CCOC(=O)c1cccc(C(N)=O)c1, C=CCOC(=O)c1cc[c]c(C(N)=O)c1 + [H], 111.5
methoxy: COCOC(=O)c1cccc(C(N)=O)c1, COCOC(=O)c1cc[c]c(C(N)=O)c1 + [H], 111.5
formyl: NC(=O)c1cccc(C(=O)OCC=O)c1, NC(=O)c1[c]ccc(C(=O)OCC=O)c1 + [H], 111.7
amino: NCOC(=O)c1cccc(C(N)=O)c1, NCOC(=O)c1cc[c]c(C(N)=O)c1 + [H], 112.6
hydroxymethyl: NC(=O)c1cccc(C(=O)OCCO)c1, NC(=O)c1[c]ccc(C(=O)OCCO)c1 + [H], 111.5
methyl: CCOC(=O)c1cccc(C(N)=O)c1, CCOC(=O)c1cc[c]c(C(N)=O)c1 + [H], 111.6
isopropyl: CC(C)COC(=O)c1cccc(C(N)=O)c1, CC(C)COC(=O)c1cc[c]c(C(N)=O)c1 + [H], 111.6
methoxycarbonyl: COC(=O)COC(=O)c1cccc(C(N)=O)c1, COC(=O)COC(=O)c1cc[c]c(C(N)=O)c1 + [H], 111.7
hydroxy: NC(=O)c1cccc(C(=O)OCO)c1, NC(=O)c1[c]ccc(C(=O)OCO)c1 + [H], 111.7
dimethylamino: CN(C)COC(=O)c1cccc(C(N)=O)c1, CN(C)COC(=O)c1cc[c]c(C(N)=O)c1 + [H], 111.5